# Calculated geometry of OCC/C=C/CCc1ccccc1, C12H16O (isolated molecules, Å, at the energy minimum)

29
OCC/C=C/CCc1ccccc1
C 0.231 0.299 0.877
C 2.375 -0.956 1.282
H -1.242 -1.244 0.651
C -1.595 0.225 -0.854
C 1.540 -1.733 3.811
C 3.191 -1.765 2.065
O -1.221 3.171 -2.581
C -2.441 1.112 -3.043
H -3.286 1.480 -2.460
H -0.805 -0.335 -2.703
H -0.232 -0.594 3.403
H -2.341 0.824 -0.338
H 3.410 -2.781 3.944
H 2.706 -0.649 0.298
C 1.133 -0.526 1.751
H 0.830 0.946 0.234
H -2.322 2.903 -4.242
C -1.674 2.305 -3.604
C -1.557 0.259 -2.188
C -0.668 -0.582 -0.001
H -0.043 -1.217 -0.632
H -2.835 0.528 -3.878
C 0.727 -0.925 3.024
H 4.153 -2.083 1.687
C 2.775 -2.156 3.332
H 1.212 -2.029 4.797
H -0.794 2.624 -1.915
H -0.834 1.952 -4.212
H -0.392 0.948 1.496

Rotational constants (GHz): 2.346, 0.252, 0.247